Effects of one substituent, calculated (isolated molecules, 298.15 K, ±0.02 eV):

Addition of methanol to the carbonyl group with CO

substituent: molecule | product | reaction enthalpy (eV)
- hydroxy: O=C(CO)C(O)O | COC(O)(CO)C(O)O | -0.543
- methoxy: COC(O)C(=O)CO | COC(O)C(O)(CO)OC | -0.540
- phenoxy: O=C(CO)C(O)Oc1ccccc1 | COC(O)(CO)C(O)Oc1ccccc1 | -0.521
- cyanomethyl: N#CCC(O)C(=O)CO | COC(O)(CO)C(O)CC#N | -0.502
- propynyl: CC#CC(O)C(=O)CO | CC#CC(O)C(O)(CO)OC | -0.491
- 4-pyridyl: O=C(CO)C(O)c1ccncc1 | COC(O)(CO)C(O)c1ccncc1 | -0.486
- ethynyl: C#CC(O)C(=O)CO | C#CC(O)C(O)(CO)OC | -0.479
- 2-thienyl: O=C(CO)C(O)c1cccs1 | COC(O)(CO)C(O)c1cccs1 | -0.471
- 4-chlorophenyl: O=C(CO)C(O)c1ccc(Cl)cc1 | COC(O)(CO)C(O)c1ccc(Cl)cc1 | -0.462
- mercapto: O=C(CO)C(O)S | COC(O)(CO)C(O)S | -0.456
- acetamido: CC(=O)NC(O)C(=O)CO | COC(O)(CO)C(O)NC(C)=O | -0.451
- fluoromethyl: O=C(CO)C(O)CF | COC(O)(CO)C(O)CF | -0.451
- H: O=C(CO)CO | COC(O)(CO)CO | -0.446
- 4-methylphenyl: Cc1ccc(C(O)C(=O)CO)cc1 | COC(O)(CO)C(O)c1ccc(C)cc1 | -0.435
- aminomethyl: NCC(O)C(=O)CO | COC(O)(CO)C(O)CN | -0.435
- 4-(trifluoromethyl)phenyl: O=C(CO)C(O)c1ccc(C(F)(F)F)cc1 | COC(O)(CO)C(O)c1ccc(C(F)(F)F)cc1 | -0.432
- 2-hydroxyethyl: O=C(CO)C(O)CCO | COC(O)(CO)C(O)CCO | -0.420
- 4-nitrophenyl: O=C(CO)C(O)c1ccc([N+](=O)[O-])cc1 | COC(O)(CO)C(O)c1ccc([N+](=O)[O-])cc1 | -0.418
- allyl: C=CCC(O)C(=O)CO | C=CCC(O)C(O)(CO)OC | -0.404
- 2-furyl: O=C(CO)C(O)c1ccco1 | COC(O)(CO)C(O)c1ccco1 | -0.396
- methylsulfonyl: CS(=O)(=O)C(O)C(=O)CO | COC(O)(CO)C(O)S(C)(=O)=O | -0.395
- 4-cyanophenyl: N#Cc1ccc(C(O)C(=O)CO)cc1 | COC(O)(CO)C(O)c1ccc(C#N)cc1 | -0.393
- 4-aminophenyl: Nc1ccc(C(O)C(=O)CO)cc1 | COC(O)(CO)C(O)c1ccc(N)cc1 | -0.390
- vinyl: C=CC(O)C(=O)CO | C=CC(O)C(O)(CO)OC | -0.386
- trifluoromethyl: O=C(CO)C(O)C(F)(F)F | COC(O)(CO)C(O)C(F)(F)F | -0.378
- 4-fluorophenyl: O=C(CO)C(O)c1ccc(F)cc1 | COC(O)(CO)C(O)c1ccc(F)cc1 | -0.377
- propargyl: C#CCC(O)C(=O)CO | C#CCC(O)C(O)(CO)OC | -0.374
- cyclopropyl: O=C(CO)C(O)C1CC1 | COC(O)(CO)C(O)C1CC1 | -0.365
- carbamoyl: NC(=O)C(O)C(=O)CO | COC(O)(CO)C(O)C(N)=O | -0.363
- 4-methoxyphenyl: COc1ccc(C(O)C(=O)CO)cc1 | COc1ccc(C(O)C(O)(CO)OC)cc1 | -0.358
- cyclobutyl: O=C(CO)C(O)C1CCC1 | COC(O)(CO)C(O)C1CCC1 | -0.325
- dimethylamino: CN(C)C(O)C(=O)CO | COC(O)(CO)C(O)N(C)C | -0.318
- carboxymethyl: O=C(O)CC(O)C(=O)CO | COC(O)(CO)C(O)CC(=O)O | -0.313
- methylthio: CSC(O)C(=O)CO | COC(O)(CO)C(O)SC | -0.297
- carboxy: O=C(O)C(O)C(=O)CO | COC(O)(CO)C(O)C(=O)O | -0.295
- isopropenyl: C=C(C)C(O)C(=O)CO | C=C(C)C(O)C(O)(CO)OC | -0.285
- tert-butyl: CC(C)(C)C(O)C(=O)CO | COC(O)(CO)C(O)C(C)(C)C | -0.266
- isopropyl: CC(C)C(O)C(=O)CO | COC(O)(CO)C(O)C(C)C | -0.260
- silyl: O=C(CO)C(O)[SiH3] | COC(O)(CO)C(O)[SiH3] | -0.255
- trimethylsilyl: C[Si](C)(C)C(O)C(=O)CO | COC(O)(CO)C(O)[Si](C)(C)C | -0.253

Bond dissociation enthalpy

substituent: molecule | product | bond dissociation enthalpy (eV)
- dimethylamino: CC(=O)CCC(C=O)N(C)C | CC(=O)C[CH]C(C=O)N(C)C + [H] | 4.252
- 2-oxopropyl: CC(=O)CCC(C=O)CC(C)=O | CC(=O)C[CH]C(C=O)CC(C)=O + [H] | 4.310
- methyl: CC(=O)CCC(C)C=O | CC(=O)C[CH]C(C)C=O + [H] | 4.317
- 4-nitrophenyl: CC(=O)CCC(C=O)c1ccc([N+](=O)[O-])cc1 | CC(=O)C[CH]C(C=O)c1ccc([N+](=O)[O-])cc1 + [H] | 4.318
- H: CC(=O)CCCC=O | CC(=O)C[CH]CC=O + [H] | 4.322
- 4-fluorophenyl: CC(=O)CCC(C=O)c1ccc(F)cc1 | CC(=O)C[CH]C(C=O)c1ccc(F)cc1 + [H] | 4.325
- cyclopropyl: CC(=O)CCC(C=O)C1CC1 | CC(=O)C[CH]C(C=O)C1CC1 + [H] | 4.348

substituent: molecule | product | bond dissociation enthalpy (eV)
- methoxy: COCCc1cccc(C(F)(F)F)c1 | COCCc1cc[c]c(C(F)(F)F)c1 + [H] | 4.955
- carbamoyl: NC(=O)CCc1cccc(C(F)(F)F)c1 | NC(=O)CCc1cc[c]c(C(F)(F)F)c1 + [H] | 4.955
- acetyl: CC(=O)CCc1cccc(C(F)(F)F)c1 | CC(=O)CCc1cc[c]c(C(F)(F)F)c1 + [H] | 4.956
- dimethylamino: CN(C)CCc1cccc(C(F)(F)F)c1 | CN(C)CCc1cc[c]c(C(F)(F)F)c1 + [H] | 4.956
- aminomethyl: NCCCc1cccc(C(F)(F)F)c1 | NCCCc1cc[c]c(C(F)(F)F)c1 + [H] | 4.956
- phenyl: FC(F)(F)c1cccc(CCc2ccccc2)c1 | FC(F)(F)c1[c]ccc(CCc2ccccc2)c1 + [H] | 4.957
- formyl: O=CCCc1cccc(C(F)(F)F)c1 | O=CCCc1cc[c]c(C(F)(F)F)c1 + [H] | 4.958
- vinyl: C=CCCc1cccc(C(F)(F)F)c1 | C=CCCc1cc[c]c(C(F)(F)F)c1 + [H] | 4.958
- methoxycarbonyl: COC(=O)CCc1cccc(C(F)(F)F)c1 | COC(=O)CCc1cc[c]c(C(F)(F)F)c1 + [H] | 4.958
- cyclopropyl: FC(F)(F)c1cccc(CCC2CC2)c1 | FC(F)(F)c1[c]ccc(CCC2CC2)c1 + [H] | 4.959
- amino: NCCc1cccc(C(F)(F)F)c1 | NCCc1cc[c]c(C(F)(F)F)c1 + [H] | 4.959
- hydroxymethyl: OCCCc1cccc(C(F)(F)F)c1 | OCCCc1cc[c]c(C(F)(F)F)c1 + [H] | 4.960
- ethynyl: C#CCCc1cccc(C(F)(F)F)c1 | C#CCCc1cc[c]c(C(F)(F)F)c1 + [H] | 4.960
- methylthio: CSCCc1cccc(C(F)(F)F)c1 | CSCCc1cc[c]c(C(F)(F)F)c1 + [H] | 4.960
- methyl: CCCc1cccc(C(F)(F)F)c1 | CCCc1cc[c]c(C(F)(F)F)c1 + [H] | 4.960
- tert-butyl: CC(C)(C)CCc1cccc(C(F)(F)F)c1 | CC(C)(C)CCc1cc[c]c(C(F)(F)F)c1 + [H] | 4.961
- H: CCc1cccc(C(F)(F)F)c1 | CCc1cc[c]c(C(F)(F)F)c1 + [H] | 4.961
- fluoro: FCCc1cccc(C(F)(F)F)c1 | FCCc1cc[c]c(C(F)(F)F)c1 + [H] | 4.961
- ethyl: CCCCc1cccc(C(F)(F)F)c1 | CCCCc1cc[c]c(C(F)(F)F)c1 + [H] | 4.961
- carboxy: O=C(O)CCc1cccc(C(F)(F)F)c1 | O=C(O)CCc1cc[c]c(C(F)(F)F)c1 + [H] | 4.962
- isopropyl: CC(C)CCc1cccc(C(F)(F)F)c1 | CC(C)CCc1cc[c]c(C(F)(F)F)c1 + [H] | 4.962
- mercapto: FC(F)(F)c1cccc(CCS)c1 | FC(F)(F)c1[c]ccc(CCS)c1 + [H] | 4.963
- hydroxy: OCCc1cccc(C(F)(F)F)c1 | OCCc1cc[c]c(C(F)(F)F)c1 + [H] | 4.964
- acetamido: CC(=O)NCCc1cccc(C(F)(F)F)c1 | CC(=O)NCCc1cc[c]c(C(F)(F)F)c1 + [H] | 4.965
- chloro: FC(F)(F)c1cccc(CCCl)c1 | FC(F)(F)c1[c]ccc(CCCl)c1 + [H] | 4.966
- acetoxy: CC(=O)OCCc1cccc(C(F)(F)F)c1 | CC(=O)OCCc1cc[c]c(C(F)(F)F)c1 + [H] | 4.966
- cyano: N#CCCc1cccc(C(F)(F)F)c1 | N#CCCc1cc[c]c(C(F)(F)F)c1 + [H] | 4.966
- bromo: FC(F)(F)c1cccc(CCBr)c1 | FC(F)(F)c1[c]ccc(CCBr)c1 + [H] | 4.967
- nitro: O=[N+]([O-])CCc1cccc(C(F)(F)F)c1 | O=[N+]([O-])CCc1cc[c]c(C(F)(F)F)c1 + [H] | 4.967
- methylsulfonyl: CS(=O)(=O)CCc1cccc(C(F)(F)F)c1 | CS(=O)(=O)CCc1cc[c]c(C(F)(F)F)c1 + [H] | 4.968
- trifluoromethyl: FC(F)(F)CCc1cccc(C(F)(F)F)c1 | FC(F)(F)CCc1cc[c]c(C(F)(F)F)c1 + [H] | 4.968